Conformers (calculated, isolated molecules, atoms numbered as in the SMILES, hydrogens last, ±0.4 kJ/mol):

**CO[C@@H]1CO[C@H](C2CC2)C1**

conformer: shape | energy above the lowest (kJ/mol)
1: C1-O2-C3-C4 -174°; O5-C6-C7-C8 152° | 0.00
2: C1-O2-C3-C4 -77°; O5-C6-C7-C8 80° | 0.90
3: C1-O2-C3-C4 -175°; O5-C6-C7-C8 33° | 2.62
4: C1-O2-C3-C4 -72°; O5-C6-C7-C8 32° | 3.70
5: C1-O2-C3-C4 -70°; O5-C6-C7-C8 152° | 4.62

**COc1cnnc(S(=O)(=O)CNO)n1**

1: C1-O2-C3-C4 -180°; N6-C7-S8-O9 156°; C7-S8-C11-N12 80°; S8-C11-N12-O13 -64°; C11-N12-O13-H22 -120° | 0.00
2: C1-O2-C3-C4 180°; N6-C7-S8-O9 -90°; C7-S8-C11-N12 70°; S8-C11-N12-O13 87°; C11-N12-O13-H22 -91° | 1.76
3: C1-O2-C3-C4 179°; N6-C7-S8-O9 -83°; C7-S8-C11-N12 68°; S8-C11-N12-O13 87°; C11-N12-O13-H22 -90°; hydrogen bond O13-H···O10 2.28 Å | 1.81
4: C1-O2-C3-C4 179°; N6-C7-S8-O9 15°; C7-S8-C11-N12 -75°; S8-C11-N12-O13 68°; C11-N12-O13-H22 130° | 7.13

**CC(=O)/C=C/[C@@H]1C[C@H]1OC(F)(F)F**

1: C1-C2-C4-C5 178°; C4-C5-C6-C7 -147°; C7-C8-O9-C10 154°; C8-O9-C10-F11 -64° | 0.00
2: C1-C2-C4-C5 1°; C4-C5-C6-C7 -7°; C7-C8-O9-C10 154°; C8-O9-C10-F11 176° | 2.32
3: C1-C2-C4-C5 -1°; C4-C5-C6-C7 82°; C7-C8-O9-C10 154°; C8-O9-C10-F11 -66° | 6.50
4: C1-C2-C4-C5 -179°; C4-C5-C6-C7 0°; C7-C8-O9-C10 -85°; C8-O9-C10-F11 65° | 6.72
5: C1-C2-C4-C5 -173°; C4-C5-C6-C7 95°; C7-C8-O9-C10 155°; C8-O9-C10-F11 -64° | 7.26

**CC(=O)/C=C\[C@@H]1C[C@H]1OC(F)(F)F**

1: C1-C2-C4-C5 177°; C4-C5-C6-C7 -143°; C7-C8-O9-C10 155°; C8-O9-C10-F11 177° | 0.00
2: C1-C2-C4-C5 -176°; C4-C5-C6-C7 -142°; C7-C8-O9-C10 -84°; C8-O9-C10-F11 -175° | 1.35
3: C1-C2-C4-C5 -168°; C4-C5-C6-C7 32°; C7-C8-O9-C10 157°; C8-O9-C10-F11 58° | 8.78
4: C1-C2-C4-C5 -172°; C4-C5-C6-C7 35°; C7-C8-O9-C10 156°; C8-O9-C10-F11 55° | 8.80
5: C1-C2-C4-C5 -3°; C4-C5-C6-C7 -146°; C7-C8-O9-C10 -85°; C8-O9-C10-F11 -56° | 10.13

**O=C(C[C@@H]1CN[C@H]2CCS[C@@H]2C1)c1cnc2ccncc2c1**

1: O1-C2-C3-C4 -6°; C2-C3-C4-C5 -70°; O1-C2-C13-C14 3°; C3 on C4 equatorial; C8 on C7 equatorial; S10 on C11 equatorial | 0.00
2: O1-C2-C3-C4 -4°; C2-C3-C4-C5 -71°; O1-C2-C13-C14 -178°; C3 on C4 equatorial; C8 on C7 equatorial; S10 on C11 equatorial | 0.24
3: O1-C2-C3-C4 105°; C2-C3-C4-C5 -60°; O1-C2-C13-C14 173°; C3 on C4 equatorial; C8 on C7 equatorial; S10 on C11 equatorial | 0.71
4: O1-C2-C3-C4 10°; C2-C3-C4-C5 -167°; O1-C2-C13-C14 174°; C3 on C4 equatorial; C8 on C7 equatorial; S10 on C11 equatorial | 0.81
5: O1-C2-C3-C4 12°; C2-C3-C4-C5 -167°; O1-C2-C13-C14 -5°; C3 on C4 equatorial; C8 on C7 equatorial; S10 on C11 equatorial | 1.34

**O=C(C[C@@H]1CN[C@H]2CCS[C@H]2C1)c1cnc2ccncc2c1**

1: O1-C2-C3-C4 -5°; C2-C3-C4-C5 -71°; O1-C2-C13-C14 -177°; C3 on C4 equatorial; C8 on C7 equatorial; S10 on C11 axial | 0.00
2: O1-C2-C3-C4 108°; C2-C3-C4-C5 -63°; O1-C2-C13-C14 170°; C3 on C4 equatorial; C8 on C7 equatorial; S10 on C11 axial | 1.18
3: O1-C2-C3-C4 10°; C2-C3-C4-C5 -169°; O1-C2-C13-C14 -5°; C3 on C4 equatorial; C8 on C7 equatorial; S10 on C11 axial | 1.87
4: O1-C2-C3-C4 -111°; C2-C3-C4-C5 -175°; O1-C2-C13-C14 -167° | 20.91
5: O1-C2-C3-C4 -8°; C2-C3-C4-C5 -64°; O1-C2-C13-C14 6° | 21.71